## Calculated conformers (gas phase, atoms numbered as in the SMILES, hydrogens last, machine-learned potential, ±0.1 kcal/mol)

### CC(C)(C)N(C(=O)O)C1CC1

conformer,shape,ΔE (kcal/mol)
1,C1-C2-N5-C6 -53°; C2-N5-C6-O7 -17°; N5-C6-O8-H21 179°; C2-N5-C9-C10 72°,0.00
2,C1-C2-N5-C6 -74°; C2-N5-C6-O7 -158°; N5-C6-O8-H21 -180°; C2-N5-C9-C10 -75°,1.36
3,C1-C2-N5-C6 -51°; C2-N5-C6-O7 -17°; N5-C6-O8-H21 0°; C2-N5-C9-C10 137°,4.01

### CC(C)(C)N(C(=O)O)c1ccc(Cl)cc1

conformer,shape,ΔE (kcal/mol)
1,C1-C2-N5-C6 -62°; C2-N5-C6-O7 -2°; N5-C6-O8-H25 180°; C2-N5-C9-C10 -89°,0.00
2,C1-C2-N5-C6 -180°; C2-N5-C6-O7 -179°; N5-C6-O8-H25 180°; C2-N5-C9-C10 -92°,2.26
3,C1-C2-N5-C6 -60°; C2-N5-C6-O7 3°; N5-C6-O8-H25 -1°; C2-N5-C9-C10 -93°,4.20
4,C1-C2-N5-C6 62°; C2-N5-C6-O7 0°; N5-C6-O8-H25 0°; C2-N5-C9-C10 -90°,4.22

### CC(C)(C)N(C(=O)O)c1ccc(F)cc1

conformer,shape,ΔE (kcal/mol)
1,C1-C2-N5-C6 -60°; C2-N5-C6-O7 0°; N5-C6-O8-H25 -180°; C2-N5-C9-C10 -90°,0.00
2,C1-C2-N5-C6 60°; C2-N5-C6-O7 -2°; N5-C6-O8-H25 180°; C2-N5-C9-C10 -85°,0.02
3,C1-C2-N5-C6 -180°; C2-N5-C6-O7 178°; N5-C6-O8-H25 -180°; C2-N5-C9-C10 -90°,2.27
4,C1-C2-N5-C6 -60°; C2-N5-C6-O7 1°; N5-C6-O8-H25 0°; C2-N5-C9-C10 -92°,4.07

### CC(C)(C)N(C(=O)O)c1cccs1

conformer,shape,ΔE (kcal/mol)
1,C1-C2-N5-C6 -177°; C2-N5-C6-O7 3°; N5-C6-O8-H23 180°; C2-N5-C9-C10 -94°,0.00
2,C1-C2-N5-C6 -179°; C2-N5-C6-O7 -174°; N5-C6-O8-H23 179°; C2-N5-C9-C10 -93°,2.49
3,C1-C2-N5-C6 -58°; C2-N5-C6-O7 2°; N5-C6-O8-H23 -1°; C2-N5-C9-C10 -98°,2.79